Conformers of CP(C)[C@H](Br)COc1ccccc1, calculated (gas phase, atoms numbered as in the SMILES, hydrogens last, machine-learned potential, ±0.4 kJ/mol)

conformer	shape	relative energy (kJ/mol)
1	C1-P2-C4-Br5 -58°; P2-C4-C6-O7 61°; C4-C6-O7-C8 178°; C6-O7-C8-C9 6°	0.0
2	C1-P2-C4-Br5 -51°; P2-C4-C6-O7 -165°; C4-C6-O7-C8 -179°; C6-O7-C8-C9 179°	1.8
3	C1-P2-C4-Br5 55°; P2-C4-C6-O7 -162°; C4-C6-O7-C8 75°; C6-O7-C8-C9 4°	3.2
4	C1-P2-C4-Br5 -48°; P2-C4-C6-O7 -57°; C4-C6-O7-C8 180°; C6-O7-C8-C9 -1°	3.3
5	C1-P2-C4-Br5 49°; P2-C4-C6-O7 -65°; C4-C6-O7-C8 -77°; C6-O7-C8-C9 176°	3.8